Bond dissociation enthalpies (computed, isolated molecules, 298.15 K, ±2 kJ/mol)

Nc1cnc(S)cn1:

bond: radicals formed | bond dissociation enthalpy (kJ/mol)
- C-H: Nc1cnc(S)[c]n1 + [H] | 450.5
- C-H: Nc1[c]nc(S)cn1 + [H] | 445.7
- C-N: [NH2] + Sc1cn[c]cn1 | 439.8
- N-H: [NH]c1cnc(S)cn1 + [H] | 384.1
- C-S: Nc1cn[c]cn1 + [SH] | 356.3
- S-H: Nc1cnc([S])cn1 + [H] | 337.0

O=C(O)c1cnccn1:

- O-H: [O]C(=O)c1cnccn1 + [H] | 470.7
- C-O: O=[C]c1cnccn1 + [OH] | 467.8
- C-H: O=C(O)c1[c]nccn1 + [H] | 460.6
- C-H: O=C(O)c1cnc[c]n1 + [H] | 457.2
- C-H: O=C(O)c1cn[c]cn1 + [H] | 453.8
- C-C: O=[C]O + [c]1cnccn1 | 420.7

O=Cc1cnc(F)cn1:

- C-F: O=Cc1cn[c]cn1 + [F] | 524.4
- C-H: O=Cc1[c]nc(F)cn1 + [H] | 462.7
- C-H: O=Cc1cnc(F)[c]n1 + [H] | 456.6
- C-C: [CH]=O + Fc1cn[c]cn1 | 396.3
- C-H: O=[C]c1cnc(F)cn1 + [H] | 390.2

O=[N+]([O-])c1cnccn1:

- C-H: O=[N+]([O-])c1[c]nccn1 + [H] | 458.6
- C-H: O=[N+]([O-])c1cnc[c]n1 + [H] | 456.9
- C-H: O=[N+]([O-])c1cn[c]cn1 + [H] | 456.1
- C-N: O=[N+][O-] + [c]1cnccn1 | 268.0

OCc1cnc(S)cn1:

- C-H: OCc1cnc(S)[c]n1 + [H] | 453.0
- C-H: OCc1[c]nc(S)cn1 + [H] | 450.1
- O-H: [O]Cc1cnc(S)cn1 + [H] | 443.4
- C-C: [CH2]O + Sc1cn[c]cn1 | 409.5
- C-S: OCc1cn[c]cn1 + [SH] | 356.7
- S-H: OCc1cnc([S])cn1 + [H] | 355.6
- C-O: [OH] + [CH2]c1cnc(S)cn1 | 343.1
- C-H: O[CH]c1cnc(S)cn1 + [H] | 327.6

Oc1cnc(Br)cn1:

- C-O: [OH] + Brc1cn[c]cn1 | 479.4
- C-H: Oc1cnc(Br)[c]n1 + [H] | 459.9
- C-H: Oc1[c]nc(Br)cn1 + [H] | 456.2
- O-H: [O]c1cnc(Br)cn1 + [H] | 396.2
- C-Br: Oc1cn[c]cn1 + [Br] | 327.1

Oc1cnc(Cl)cn1:

- C-O: [OH] + Clc1cn[c]cn1 | 479.8
- C-H: Oc1cnc(Cl)[c]n1 + [H] | 459.8
- C-H: Oc1[c]nc(Cl)cn1 + [H] | 456.2
- O-H: [O]c1cnc(Cl)cn1 + [H] | 395.4
- C-Cl: Oc1cn[c]cn1 + [Cl] | 390.5

Oc1cnccn1:

- C-O: [OH] + [c]1cnccn1 | 477.8
- C-H: Oc1cn[c]cn1 + [H] | 459.0
- C-H: Oc1cnc[c]n1 + [H] | 454.8
- C-H: Oc1[c]nccn1 + [H] | 451.6
- O-H: [O]c1cnccn1 + [H] | 402.9